One bond to hydrogen stretched or pressed, calculated positions (Å) and forces (kcal/mol/Å, ±0.2). Atoms in the order of the SMILES, hydrogens last

| molecule | bond | relaxed length (Å) | length (Å) | force on H, away from its neighbour (kcal/mol/Å) | energy above the relaxed shape (kcal/mol) |
| --- | --- | --- | --- | --- | --- |
| CO/C=C/OC | C1–H8 | 1.093 | 1.004 | 84.5 | 3.4 |
| NC(=O)[C@@H]1CC[C@H](S)CC1 | C7–H18 | 1.094 | 1.423 | -97.5 | 21.9 |
| Cc1ccc(/C=C\C=C\c2ccc(F)cc2)cc1 | C9–H27 | 1.086 | 1.303 | -93.5 | 12.5 |

# CO/C=C/OC

Positions:
C1 2.148 0.802 0.937
O2 1.783 0.306 -0.332
C3 0.472 -0.045 -0.475
C4 -0.470 0.046 0.472
O5 -1.782 -0.302 0.331
C6 -2.149 -0.802 -0.936
H7 3.205 1.035 0.883
H8 1.991 0.114 1.651
H9 1.585 1.707 1.180
H10 0.279 -0.413 -1.469
H11 -0.276 0.414 1.465
H12 -3.208 -1.029 -0.880
H13 -1.592 -1.711 -1.174
H14 -1.974 -0.059 -1.717

Forces:
C1 13.0 55.9 -54.7
O2 -0.8 -0.5 -3.4
C3 1.1 0.5 0.9
C4 -0.2 -0.3 -0.7
O5 -0.3 -0.1 0.2
C6 0.5 0.4 0.2
H7 0.3 1.3 -1.0
H8 -13.5 -58.2 59.8
H9 0.6 1.3 -1.1
H10 -0.3 -0.2 -0.4
H11 0.1 0.1 0.4
H12 -0.5 -0.1 0.0
H13 0.1 -0.1 -0.1
H14 0.1 0.0 -0.1

# NC(=O)[C@@H]1CC[C@H](S)CC1

Positions:
N1 -2.736 -0.483 -0.813
C2 -1.804 -0.650 0.168
O3 -2.061 -0.413 1.333
C4 -0.443 -1.145 -0.310
C5 0.537 -1.280 0.854
C6 1.002 0.072 1.395
C7 1.560 0.957 0.288
S8 2.143 2.556 0.922
C9 0.550 1.118 -0.842
C10 0.152 -0.245 -1.400
H11 -3.676 -0.278 -0.525
H12 -2.583 -0.827 -1.741
H13 -0.618 -2.137 -0.739
H14 0.077 -1.852 1.658
H15 1.403 -1.845 0.499
H16 0.154 0.579 1.859
H17 1.758 -0.072 2.166
H18 2.742 0.365 -0.239
H19 0.977 2.924 1.467
H20 0.970 1.745 -1.629
H21 -0.335 1.635 -0.457
H22 -0.538 -0.121 -2.234
H23 1.041 -0.741 -1.801

Forces:
N1 -0.5 0.3 0.1
C2 -0.3 -0.2 -0.1
O3 0.2 0.1 -0.2
C4 0.0 -0.3 0.6
C5 -0.3 -0.3 0.4
C6 7.5 -3.8 -4.3
C7 63.5 -30.8 -26.7
S8 4.5 -3.5 -2.8
C9 8.2 -4.0 -3.8
C10 0.0 -0.1 -0.9
H11 0.5 -0.2 -0.2
H12 0.0 0.0 0.1
H13 0.0 0.2 0.1
H14 -0.2 0.0 0.0
H15 0.2 0.6 0.2
H16 -0.1 1.5 -1.2
H17 -0.4 0.1 -0.1
H18 -81.2 40.4 35.7
H19 -1.2 -0.7 -0.1
H20 -0.5 -0.3 0.5
H21 0.7 0.1 2.0
H22 -0.5 0.3 0.1
H23 -0.1 0.7 0.4

# Cc1ccc(/C=C\C=C\c2ccc(F)cc2)cc1

Positions:
C1 3.268 3.430 -2.385
C2 2.023 3.119 -1.606
C3 1.210 2.038 -1.938
C4 0.062 1.749 -1.208
C5 -0.308 2.534 -0.114
C6 -1.515 2.268 0.681
C7 -1.979 1.062 1.070
C8 -1.329 -0.214 0.865
C9 -1.904 -1.382 1.207
C10 -1.312 -2.713 1.073
C11 -2.090 -3.834 1.373
C12 -1.583 -5.124 1.263
C13 -0.276 -5.280 0.846
F14 0.231 -6.519 0.737
C15 0.534 -4.198 0.541
C16 0.011 -2.920 0.657
C17 0.492 3.639 0.199
C18 1.639 3.920 -0.527
H19 3.392 2.742 -3.218
H20 4.152 3.355 -1.750
H21 3.237 4.445 -2.784
H22 1.471 1.418 -2.786
H23 -0.569 0.924 -1.510
H24 -2.069 3.144 0.999
H25 -2.907 1.039 1.631
H26 -0.333 -0.203 0.444
H27 -3.111 -1.354 1.696
H28 -3.113 -3.694 1.699
H29 -2.182 -5.992 1.494
H30 1.553 -4.366 0.226
H31 0.645 -2.076 0.428
H32 0.215 4.274 1.031
H33 2.247 4.773 -0.257

Forces:
C1 0.2 1.1 -0.5
C2 -0.8 -0.2 0.6
C3 0.6 0.3 0.2
C4 -0.6 -0.3 0.1
C5 -0.8 -0.4 0.0
C6 0.8 -0.7 -0.3
C7 0.4 2.0 -0.3
C8 -7.4 0.6 3.1
C9 -75.1 2.1 30.4
C10 -5.5 -0.8 2.1
C11 -0.1 -1.4 0.2
C12 0.5 0.7 -0.3
C13 -0.5 -0.1 0.2
F14 0.1 -0.1 -0.1
C15 0.1 0.0 0.1
C16 -0.1 0.7 -0.1
C17 0.3 0.4 0.3
C18 0.1 -0.7 -0.9
H19 0.0 -0.1 0.0
H20 0.0 0.0 -0.1
H21 0.1 -0.8 0.3
H22 0.0 0.0 -0.1
H23 0.2 0.3 0.1
H24 -0.1 0.0 0.0
H25 0.2 -0.6 -0.1
H26 0.1 -1.2 0.1
H27 86.6 -1.8 -35.1
H28 0.6 0.3 -0.2
H29 -0.1 -0.1 0.0
H30 -0.2 0.2 -0.1
H31 0.3 0.2 -0.1
H32 -0.1 0.0 -0.1
H33 0.3 0.5 0.2